Geometry, computed (isolated molecules, Å, at the energy minimum)

C=C[C@@H](OC/C=C\C(F)F)C1CC1, C10H14F2O:

Rotational constants (GHz): 1.455, 0.406, 0.363

27
C10H14F2O
H 0.14 -1.28 -2.42
F -2.76 -1.77 1.63
H 0.16 -0.04 0.96
H -2.71 2.21 0.46
H 3.11 0.01 -0.04
C -1.89 1.53 0.64
H -0.99 -3.53 0.84
C 1.61 1.49 0.63
O 0.78 -0.01 -1.01
C 3.00 0.96 0.46
H 1.41 2.05 1.53
H 2.92 3.10 -0.15
C -0.14 -2.18 -0.52
H -2.65 -1.16 -0.25
C -0.77 1.57 -0.07
H 3.71 1.15 1.25
H 0.82 -2.68 -0.47
H -1.16 -0.54 -1.49
C -0.17 -0.98 -1.42
C 0.42 0.68 0.18
C -1.13 -2.65 0.23
H -2.01 0.81 1.45
H -0.65 2.29 -0.87
C 2.53 2.12 -0.37
H 2.34 1.92 -1.42
C -2.50 -2.07 0.32
F -3.43 -2.98 -0.06

O=[N+]([O-])c1ccnc(CCl)n1, C5H4ClN3O2:

Rotational constants (GHz): 1.845, 0.579, 0.471

15
C5H4ClN3O2
O -2.43 -0.09 2.07
H -1.98 1.09 -1.62
H 2.86 -1.45 0.11
N -2.41 0.35 0.94
C -1.14 0.23 0.17
H 0.24 0.79 -2.82
C 2.19 -0.96 0.81
C -1.12 0.67 -1.14
C 1.00 -0.40 0.10
O -3.34 0.88 0.36
H 1.88 -1.63 1.60
C 0.11 0.49 -1.78
N -0.13 -0.30 0.81
N 1.17 -0.04 -1.18
Cl 3.10 0.37 1.57